Conformers, calculated (isolated molecules, atoms numbered as in the SMILES, hydrogens last, machine-learned potential, ±0.1 kcal/mol)

C=C[C@@H](B(O)OCCl)[C@@](C)(c1ncn[nH]1)[C@@H](Br)CN

| conformer | shape | energy above the lowest (kcal/mol) |
| --- | --- | --- |
| 1 | C1-C2-C3-B4 116°; C2-C3-B4-O5 -150°; C3-B4-O5-H24 -14°; C3-B4-O6-C7 179°; B4-O6-C7-Cl8 -110°; hydrogen bond O5-H···N12 1.88 Å | 0.00 |
| 2 | C1-C2-C3-B4 111°; C2-C3-B4-O5 57°; C3-B4-O5-H24 1°; C3-B4-O6-C7 2°; B4-O6-C7-Cl8 77°; hydrogen bond O5-H···N12 2.19 Å | 1.72 |
| 3 | C1-C2-C3-B4 118°; C2-C3-B4-O5 -99°; C3-B4-O5-H24 -18°; C3-B4-O6-C7 -172°; B4-O6-C7-Cl8 91° | 2.16 |
| 4 | C1-C2-C3-B4 125°; C2-C3-B4-O5 67°; C3-B4-O5-H24 171°; C3-B4-O6-C7 167°; B4-O6-C7-Cl8 68° | 2.16 |
| 5 | C1-C2-C3-B4 116°; C2-C3-B4-O5 -103°; C3-B4-O5-H24 -174°; C3-B4-O6-C7 -163°; B4-O6-C7-Cl8 -70° | 3.90 |

C=C[C@@H](B(O)OCCl)[C@@](C)(c1ncn[nH]1)[C@H](Br)CN

| conformer | shape | energy above the lowest (kcal/mol) |
| --- | --- | --- |
| 1 | C1-C2-C3-B4 4°; C2-C3-B4-O5 73°; C3-B4-O5-H24 -177°; C3-B4-O6-C7 -20°; B4-O6-C7-Cl8 81° | 0.00 |
| 2 | C1-C2-C3-B4 114°; C2-C3-B4-O5 -155°; C3-B4-O5-H24 171°; C3-B4-O6-C7 161°; B4-O6-C7-Cl8 68° | 1.55 |
| 3 | C1-C2-C3-B4 125°; C2-C3-B4-O5 -124°; C3-B4-O5-H24 169°; C3-B4-O6-C7 166°; B4-O6-C7-Cl8 71° | 1.99 |

C=C[C@@H](B(O)OCCl)[C@](C)(c1ncn[nH]1)[C@H](Br)CN

| conformer | shape | energy above the lowest (kcal/mol) |
| --- | --- | --- |
| 1 | C1-C2-C3-B4 94°; C2-C3-B4-O5 -34°; C3-B4-O5-H24 6°; C3-B4-O6-C7 -179°; B4-O6-C7-Cl8 96°; hydrogen bond N15-H···O6 2.19 Å | 0.00 |
| 2 | C1-C2-C3-B4 90°; C2-C3-B4-O5 -14°; C3-B4-O5-H24 5°; C3-B4-O6-C7 172°; B4-O6-C7-Cl8 -89° | 2.04 |
| 3 | C1-C2-C3-B4 100°; C2-C3-B4-O5 71°; C3-B4-O5-H24 -163°; C3-B4-O6-C7 -171°; B4-O6-C7-Cl8 -70° | 4.34 |
| 4 | C1-C2-C3-B4 122°; C2-C3-B4-O5 -173°; C3-B4-O5-H24 166°; C3-B4-O6-C7 166°; B4-O6-C7-Cl8 71° | 4.79 |
| 5 | C1-C2-C3-B4 111°; C2-C3-B4-O5 -172°; C3-B4-O5-H24 168°; C3-B4-O6-C7 162°; B4-O6-C7-Cl8 68° | 6.98 |

C=C[C@@](Br)(Cc1nncc2c1CC[C@@H]2[P@@](C)CS)c1nnns1

| conformer | shape | energy above the lowest (kcal/mol) |
| --- | --- | --- |
| 1 | C1-C2-C3-Br4 -113°; C2-C3-C5-C6 166°; C3-C5-C6-N7 80°; C13-C14-P15-C16 80°; C14-P15-C17-S18 -51° | 0.00 |
| 2 | C1-C2-C3-Br4 117°; C2-C3-C5-C6 170°; C3-C5-C6-N7 76°; C13-C14-P15-C16 79°; C14-P15-C17-S18 -170° | 0.58 |
| 3 | C1-C2-C3-Br4 8°; C2-C3-C5-C6 -59°; C3-C5-C6-N7 77°; C13-C14-P15-C16 81°; C14-P15-C17-S18 -171° | 1.11 |
| 4 | C1-C2-C3-Br4 13°; C2-C3-C5-C6 71°; C3-C5-C6-N7 -66°; C13-C14-P15-C16 56°; C14-P15-C17-S18 178° | 1.88 |
| 5 | C1-C2-C3-Br4 119°; C2-C3-C5-C6 -168°; C3-C5-C6-N7 -72°; C13-C14-P15-C16 -52°; C14-P15-C17-S18 -176° | 2.27 |